Acidities (computed, isolated molecules, 298.15 K, machine-learned potential, ±0.5 kcal/mol)

N#CC(CF)CCF

{"ion_formed": "N#C[C-](CF)CCF", "atom": "C", "deprotonation_enthalpy_kcal_per_mol": 352.6}

NC(=O)COCB(O)O

{"ion_formed": "NC(=O)COCB([O-])O", "atom": "O", "deprotonation_enthalpy_kcal_per_mol": 340.5}
{"ion_formed": "[NH-]C(=O)COCB(O)O", "atom": "N", "deprotonation_enthalpy_kcal_per_mol": 345.5}
{"ion_formed": "NC(=O)[CH-]OCB(O)O", "atom": "C", "deprotonation_enthalpy_kcal_per_mol": 365.6}

C#CC=C(C)CC=C

{"ion_formed": "[C-]#CC=C(C)CC=C", "atom": "C", "deprotonation_enthalpy_kcal_per_mol": 373.1}

CCc1coc(CN)n1

{"ion_formed": "CCc1coc(C[NH-])n1", "atom": "N", "deprotonation_enthalpy_kcal_per_mol": 389.9}

CN1CCC(C#N)C1

{"ion_formed": "CN1CC[C-](C#N)C1", "atom": "C", "deprotonation_enthalpy_kcal_per_mol": 374.3}

NC(=O)CSCCl

{"ion_formed": "[NH-]C(=O)CSCCl", "atom": "N", "deprotonation_enthalpy_kcal_per_mol": 349.0}
{"ion_formed": "NC(=O)[CH-]SCCl", "atom": "C", "deprotonation_enthalpy_kcal_per_mol": 354.1}

COC(=O)CC(C)CN

{"ion_formed": "COC(=O)[CH-]C(C)CN", "atom": "C", "deprotonation_enthalpy_kcal_per_mol": 368.6}
{"ion_formed": "COC(=O)CC(C)C[NH-]", "atom": "N", "deprotonation_enthalpy_kcal_per_mol": 390.4}

C=CCC(C)N

{"ion_formed": "C=CCC(C)[NH-]", "atom": "N", "deprotonation_enthalpy_kcal_per_mol": 391.6}

COC(C)=NCCCO

{"ion_formed": "COC(C)=NCCC[O-]", "atom": "O", "deprotonation_enthalpy_kcal_per_mol": 370.7}

CSc1cncc(N)c1

{"ion_formed": "CSc1cncc([NH-])c1", "atom": "N", "deprotonation_enthalpy_kcal_per_mol": 357.6}